# Bridge cut from gold, Au42, calculated

Root-mean-square spreads of the atoms along three axes (Å): as cut 6.2 × 3.3 × 1.0, relaxed 3.9 × 2.7 × 1.4

Energy released: 27.6 eV, error not measured

* * *

# Cactus cut from calcium oxide, Ca20O20, heated, 1.5 ps at each temperature

| temperature (K) | bonds left from before heating | pieces | outcome |
| --- | --- | --- | --- |
| 300 | 97% | 1 | bends but holds |
| 700 | 97% | 1 | bends but holds |
| 1100 | 90% | 1 | bends but holds |
| 1600 | 75% | 1 | rearranges |
| 2200 | 56% | 1 | loses its order |

Relaxed (Å):
O (-3.39, -2.40, 10.68); Ca (-3.25, -0.61, 4.91); O (-3.40, -0.87, 7.02); Ca (-3.87, -0.73, 9.17); O (-3.72, 1.57, 9.05); O (-2.23, 1.22, 5.14); Ca (-2.23, 1.15, 7.30); O (-1.72, -0.63, 9.39); Ca (-0.82, -3.01, -1.41); O (-0.39, -2.76, 0.65); Ca (-0.34, -2.31, 3.00); O (-1.33, -1.70, 4.82); Ca (-1.30, -1.82, 7.13); O (-0.44, -3.39, 8.42); Ca (-1.13, -2.54, 10.30); O (-0.22, -1.06, -1.87); Ca (-0.22, -0.45, 0.35); O (0.01, -0.14, 2.46); Ca (-0.22, 0.41, 4.73); O (-0.03, 0.28, 7.17); Ca (0.25, 0.25, 9.44); O (1.09, -1.70, 10.39); Ca (1.86, -2.99, 0.81); O (1.92, -2.57, 2.87); Ca (2.88, -2.28, 4.90); O (2.79, -2.12, 7.18); Ca (1.62, -3.13, 8.72); Ca (1.86, -0.89, -1.98); O (2.02, -0.89, 0.12); Ca (2.25, -0.20, 2.45); O (2.29, -0.02, 4.74); Ca (2.21, 0.11, 7.03); O (2.48, 0.80, 9.37); Ca (2.96, -0.75, 10.85); O (4.94, -1.61, 5.10); Ca (4.95, -1.53, 7.23); O (4.06, 1.25, 2.66); Ca (4.56, 0.49, 4.79); O (4.50, 0.69, 7.03); Ca (4.42, 1.58, 8.94)

* * *

# Castle cut from silver, Ag66

Root-mean-square spreads of the atoms along three axes (Å): as cut 5.6 × 5.0 × 3.1, relaxed 3.2 × 2.9 × 2.4

Energy released: 41.3 eV, error not measured

* * *

# Ring cut from silicon carbide, C16H64Si16, heated, 1.5 ps at each temperature

| temperature (K) | bonds left from before heating | pieces | outcome |
| --- | --- | --- | --- |
| 300 | 100% | 1 | holds its shape |
| 700 | 100% | 1 | holds its shape |
| 1100 | 100% | 1 | bends but holds |
| 1600 | 100% | 1 | bends but holds |
| 2200 | 100% | 1 | bends but holds |